## Conformers of C(=C/Oc1ccccc1)/C=C/C1CCC1 (computed, gas phase, atoms numbered as in the SMILES, hydrogens last, from a machine-learned potential, ±0.1 kcal/mol)

| conformer | shape | energy above the lowest (kcal/mol) |
| --- | --- | --- |
| 1 | C1-C2-O3-C4 -152°; C2-O3-C4-C5 -155°; C2-C1-C10-C11 -179°; C10-C11-C12-C13 128° | 0.00 |
| 2 | C1-C2-O3-C4 -154°; C2-O3-C4-C5 -154°; C2-C1-C10-C11 -177°; C10-C11-C12-C13 131° | 0.03 |
| 3 | C1-C2-O3-C4 -153°; C2-O3-C4-C5 -153°; C2-C1-C10-C11 -179°; C10-C11-C12-C13 10° | 0.44 |
| 4 | C1-C2-O3-C4 150°; C2-O3-C4-C5 -30°; C2-C1-C10-C11 178°; C10-C11-C12-C13 -116° | 0.45 |
| 5 | C1-C2-O3-C4 151°; C2-O3-C4-C5 -26°; C2-C1-C10-C11 179°; C10-C11-C12-C13 -131° | 1.11 |